## Vibrations (calculated, gas phase, harmonic)

### C#C[C@H]1NC[C@H](COc2cnsc2)CCC[C@@H]1N(C)C, C15H23N3OS

Frequencies (harmonic, cm-1): 28, 31, 54, 67, 80, 101, 105, 133, 165, 190, 214, 221, 253, 259, 276, 284, 296, 317, 331, 343, 360, 379, 399, 419, 470, 497, 508, 540, 544, 574, 585, 617, 642, 647, 661, 703, 710, 741, 762, 796, 801, 827, 841, 854, 882, 889, 894, 913, 940, 984, 991, 994, 1030, 1048, 1062, 1070, 1072, 1099, 1121, 1142, 1149, 1167, 1171, 1182, 1191, 1219, 1235, 1246, 1269, 1285, 1291, 1303, 1311, 1318, 1329, 1365, 1369, 1380, 1392, 1398, 1403, 1410, 1414, 1418, 1425, 1429, 1440, 1471, 1485, 1493, 1496, 1497, 1504, 1509, 1513, 1514, 1525, 1533, 1591, 2159, 2894, 2928, 2935, 3016, 3020, 3026, 3049, 3058, 3060, 3063, 3078, 3083, 3087, 3091, 3102, 3105, 3114, 3128, 3138, 3210, 3252, 3459, 3536
Zero-point energy: 231.6 kcal/mol
Entropy at 298.15 K (vibrations below 60 cm^-1 counted as 60): 598.1 J/(mol K)
Rotational constants (GHz): 0.527, 0.175, 0.165

### C#C[C@H]1NC[C@@H](COc2cnsc2)CCC[C@H]1N(C)C, C15H23N3OS

Frequencies (harmonic, cm-1): 21, 33, 39, 42, 61, 94, 113, 122, 132, 151, 194, 209, 226, 239, 256, 259, 275, 290, 294, 317, 348, 372, 401, 417, 445, 476, 490, 500, 517, 532, 561, 631, 634, 639, 658, 699, 719, 731, 748, 764, 804, 823, 866, 878, 881, 888, 924, 949, 971, 997, 1007, 1030, 1042, 1056, 1073, 1081, 1101, 1112, 1122, 1129, 1157, 1168, 1180, 1187, 1190, 1198, 1232, 1248, 1258, 1273, 1291, 1302, 1315, 1326, 1330, 1357, 1359, 1377, 1382, 1388, 1390, 1399, 1416, 1424, 1429, 1442, 1445, 1473, 1477, 1485, 1486, 1496, 1500, 1502, 1508, 1512, 1520, 1526, 1591, 2166, 2949, 2963, 2991, 2996, 3007, 3011, 3013, 3022, 3044, 3045, 3056, 3064, 3065, 3066, 3070, 3079, 3104, 3112, 3138, 3211, 3260, 3462, 3550
Zero-point energy: 230.7 kcal/mol
Entropy at 298.15 K (vibrations below 60 cm^-1 counted as 60): 615.7 J/(mol K)
Rotational constants (GHz): 0.848, 0.111, 0.102

### CCC[C@H](N)c1ccc(Cl)cc1, C10H14ClN

Frequencies (harmonic, cm-1): 43, 46, 74, 119, 163, 180, 214, 249, 265, 299, 330, 352, 417, 428, 445, 534, 557, 639, 657, 734, 754, 793, 839, 849, 871, 907, 927, 965, 989, 1002, 1035, 1071, 1083, 1105, 1118, 1126, 1140, 1192, 1211, 1245, 1271, 1293, 1312, 1328, 1336, 1369, 1403, 1410, 1418, 1446, 1488, 1501, 1508, 1516, 1530, 1622, 1644, 1655, 2964, 3012, 3027, 3035, 3059, 3077, 3108, 3116, 3175, 3195, 3211, 3212, 3497, 3586
Zero-point energy: 139.1 kcal/mol
Entropy at 298.15 K (vibrations below 60 cm^-1 counted as 60): 462.5 J/(mol K)
Rotational constants (GHz): 1.428, 0.390, 0.348

### C[C@H](CCN)N=[N+]=[N-], C4H10N4

Frequencies (harmonic, cm-1): 52, 63, 154, 177, 219, 243, 261, 320, 401, 450, 540, 569, 626, 791, 845, 878, 903, 976, 1001, 1047, 1106, 1146, 1160, 1188, 1284, 1302, 1326, 1337, 1384, 1405, 1418, 1426, 1476, 1496, 1508, 1527, 1660, 2174, 3001, 3025, 3045, 3063, 3076, 3087, 3124, 3134, 3506, 3594
Zero-point energy: 96.5 kcal/mol
Entropy at 298.15 K (vibrations below 60 cm^-1 counted as 60): 392.5 J/(mol K)
Rotational constants (GHz): 2.085, 2.034, 1.175

### N[C@H](CBr)CC(=O)O, C4H8BrNO2

Frequencies (harmonic, cm-1): 46, 71, 125, 134, 220, 261, 344, 371, 450, 508, 541, 634, 666, 688, 847, 895, 902, 934, 1024, 1050, 1148, 1160, 1178, 1247, 1257, 1287, 1307, 1385, 1402, 1442, 1453, 1473, 1661, 1813, 2999, 3052, 3096, 3101, 3169, 3502, 3584, 3769
Zero-point energy: 80.3 kcal/mol
Entropy at 298.15 K (vibrations below 60 cm^-1 counted as 60): 402.4 J/(mol K)
Rotational constants (GHz): 4.828, 0.468, 0.445

### CC(=O)[C@H](O)/C=C/C(=O)C1CC1, C9H12O3

Frequencies (harmonic, cm-1): 27, 43, 63, 74, 122, 128, 153, 224, 253, 274, 292, 340, 386, 414, 483, 537, 596, 650, 693, 732, 794, 804, 837, 867, 875, 925, 940, 976, 988, 1013, 1046, 1056, 1095, 1111, 1118, 1127, 1178, 1218, 1218, 1224, 1261, 1284, 1322, 1365, 1401, 1418, 1433, 1460, 1475, 1486, 1499, 1682, 1737, 1776, 2964, 3049, 3122, 3153, 3155, 3165, 3168, 3194, 3205, 3246, 3259, 3697
Zero-point energy: 122.8 kcal/mol
Entropy at 298.15 K (vibrations below 60 cm^-1 counted as 60): 474.2 J/(mol K)
Rotational constants (GHz): 2.210, 0.377, 0.352